Conformers, calculated (isolated molecules, atoms numbered as in the SMILES, hydrogens last, from a machine-learned potential, ±0.1 kcal/mol):

**C=C[C@@H](C[C@@H](C=C)N(C)C)c1cccs1**

conformer: shape | energy above the lowest (kcal/mol)
- 1: C1-C2-C3-C4 -131°; C2-C3-C4-C5 -173°; C3-C4-C5-C6 64°; C4-C5-C6-C7 -123°; C4-C5-N8-C9 165° | 0.00
- 2: C1-C2-C3-C4 110°; C2-C3-C4-C5 -64°; C3-C4-C5-C6 -180°; C4-C5-C6-C7 -124°; C4-C5-N8-C9 167° | 0.31
- 3: C1-C2-C3-C4 -11°; C2-C3-C4-C5 -72°; C3-C4-C5-C6 177°; C4-C5-C6-C7 -128°; C4-C5-N8-C9 165° | 0.82
- 4: C1-C2-C3-C4 -130°; C2-C3-C4-C5 -158°; C3-C4-C5-C6 -73°; C4-C5-C6-C7 -105°; C4-C5-N8-C9 57° | 1.15
- 5: C1-C2-C3-C4 -2°; C2-C3-C4-C5 -178°; C3-C4-C5-C6 73°; C4-C5-C6-C7 143°; C4-C5-N8-C9 -50° | 1.55

**O=C(/C=C(/O)B(O)O)COC(F)(F)F**

- 1: O1-C2-C3-C4 -1°; C3-C4-O5-H16 180°; C3-C4-B6-O7 0°; C4-B6-O7-H17 0°; C4-B6-O8-H18 180°; hydrogen bond O5-H···O8 2.00 Å; hydrogen bond O7-H···O1 1.64 Å | 0.00
- 2: O1-C2-C3-C4 3°; C3-C4-O5-H16 -179°; C3-C4-B6-O7 178°; C4-B6-O7-H17 180°; C4-B6-O8-H18 0°; hydrogen bond O5-H···O7 2.01 Å; hydrogen bond O8-H···O1 1.65 Å | 0.14
- 3: O1-C2-C3-C4 1°; C3-C4-O5-H16 0°; C3-C4-B6-O7 -96°; C4-B6-O7-H17 -178°; C4-B6-O8-H18 179° | 11.58

**C[Si](C)(C)CC(=O)OC(=O)CF**

- 1: C1-Si2-C5-C6 173°; Si2-C5-C6-O7 -89°; C5-C6-O8-C9 -168°; C6-O8-C9-O10 -132°; O8-C9-C11-F12 19° | 0.00
- 2: C1-Si2-C5-C6 -58°; Si2-C5-C6-O7 -88°; C5-C6-O8-C9 171°; C6-O8-C9-O10 132°; O8-C9-C11-F12 -19° | 0.76
- 3: C1-Si2-C5-C6 56°; Si2-C5-C6-O7 -93°; C5-C6-O8-C9 179°; C6-O8-C9-O10 157°; O8-C9-C11-F12 -161° | 1.61
- 4: C1-Si2-C5-C6 -60°; Si2-C5-C6-O7 -90°; C5-C6-O8-C9 -174°; C6-O8-C9-O10 -172°; O8-C9-C11-F12 171° | 1.75

**CCOc1ccc(CC(=O)[C@H]2CNCCOC2)cc1**

- 1: C1-C2-O3-C4 179°; C2-O3-C4-C5 2°; C6-C7-C8-C9 -107°; C7-C8-C9-O10 -117°; C8-C9-C11-C12 131° | 0.00
- 2: C1-C2-O3-C4 180°; C2-O3-C4-C5 -179°; C6-C7-C8-C9 -127°; C7-C8-C9-O10 -81°; C8-C9-C11-C12 169° | 1.17
- 3: C1-C2-O3-C4 -77°; C2-O3-C4-C5 -5°; C6-C7-C8-C9 67°; C7-C8-C9-O10 -129°; C8-C9-C11-C12 66° | 1.29
- 4: C1-C2-O3-C4 178°; C2-O3-C4-C5 -178°; C6-C7-C8-C9 67°; C7-C8-C9-O10 1°; C8-C9-C11-C12 93° | 1.64
- 5: C1-C2-O3-C4 -78°; C2-O3-C4-C5 176°; C6-C7-C8-C9 -128°; C7-C8-C9-O10 -83°; C8-C9-C11-C12 159° | 2.43